## Electron affinities of radicals, calculated (gas phase, 298.15 K, ±2 kJ/mol)

radical: anion | electron affinity (kJ/mol)
N#C[C]1CCN(C(F)(F)F)C(=O)C1: N#C[C-]1CCN(C(F)(F)F)C(=O)C1 | 195.4
N#CC1[CH]C(=O)N(C(F)(F)F)CC1: N#CC1[CH-]C(=O)N(C(F)(F)F)CC1 | 251.6